## Vibrations (computed, isolated molecules, harmonic)

### C#CCc1ccc(CC(=O)O)s1, C9H8O2S

Harmonic vibrations (cm^-1): 18, 25, 41, 68, 94, 194, 234, 312, 316, 323, 342, 428, 511, 523, 566, 611, 648, 649, 654, 666, 686, 732, 772, 815, 871, 894, 933, 946, 959, 1057, 1152, 1166, 1182, 1219, 1236, 1283, 1313, 1332, 1384, 1408, 1456, 1473, 1539, 1603, 1829, 2180, 3042, 3056, 3088, 3102, 3203, 3217, 3465, 3772
Zero-point energy: 386.3 kJ/mol
Entropy at 298.15 K (vibrations below 60 cm^-1 counted as 60): 459.4 J/(mol K)
Rotational constants (GHz): 2.089, 0.399, 0.371

### C#CCc1ccc(COC)s1, C9H10OS

Harmonic vibrations (cm^-1): 14, 42, 59, 100, 139, 183, 215, 278, 308, 319, 356, 407, 488, 497, 584, 647, 651, 660, 679, 692, 770, 812, 882, 933, 947, 961, 1011, 1060, 1137, 1176, 1186, 1208, 1215, 1225, 1265, 1307, 1334, 1377, 1397, 1473, 1477, 1495, 1500, 1515, 1536, 1599, 2181, 2997, 3001, 3042, 3065, 3089, 3099, 3147, 3201, 3215, 3466
Zero-point energy: 434.4 kJ/mol
Entropy at 298.15 K (vibrations below 60 cm^-1 counted as 60): 449.6 J/(mol K)
Rotational constants (GHz): 1.787, 0.576, 0.495